# Calculated deprotonation enthalpies (isolated molecules, 298.15 K, ±0.5 kcal/mol)

## CC(=O)C1OC1C#N

ion formed,atom,deprotonation enthalpy (kcal/mol)
[CH2-]C(=O)C1OC1C#N,C,349.9
CC(=O)C1O[C-]1C#N,C,358.1
CC(=O)[C-]1OC1C#N,C,361.9

## CC(=O)C1OC1C(=O)O

ion formed,atom,deprotonation enthalpy (kcal/mol)
CC(=O)C1OC1C(=O)[O-],O,331.0
CC(=O)[C-]1OC1C(=O)O,C,358.0
CC(=O)C1O[C-]1C(=O)O,C,364.1

## CC(=O)C1OC1C(F)(F)F

ion formed,atom,deprotonation enthalpy (kcal/mol)
[CH2-]C(=O)C1OC1C(F)(F)F,C,351.5
CC(=O)[C-]1OC1C(F)(F)F,C,365.6

## CC(=O)C1OC1O

ion formed,atom,deprotonation enthalpy (kcal/mol)
[CH2-]C(=O)C1OC1O,C,348.2
CC(=O)[C-]1OC1O,C,371.4